Electron affinities of radicals (computed, isolated molecules, 298.15 K, ±0.5 kcal/mol)

radical,anion,electron affinity (kcal/mol)
[CH2]S(=O)C1CSCS1,[CH2-]S(=O)C1CSCS1,46.7
CS(=O)[C]1CSCS1,CS(=O)[C-]1CSCS1,48.5